# Calculated reaction enthalpies from bond strengths (gas phase, 298.15 K, bond dissociation enthalpies in kJ/mol, ±2 kJ/mol)

C=CC=NCF + ammonia, N → NF + C=CC=NC; broken F-C in C=CC=NCF 415.6, N-H in ammonia, N 448.6; formed F-N in NF 291.8, C-H in C=CC=NC 349.1; ΔH 864.2 - 640.9 = 223.3 kJ/mol

N#CC1COC(C(=O)O)C1 + methane, C → methanol, CO + N#CC1COC(C=O)C1; broken O-C in N#CC1COC(C(=O)O)C1 456.3, C-H in methane, C 438.0; formed O-C in methanol, CO 384.1, C-H in N#CC1COC(C=O)C1 376.7; ΔH 894.3 - 760.8 = 133.5 kJ/mol